# Bonds broken and formed (computed, gas phase, 298.15 K, bond dissociation enthalpies in kJ/mol, ±1.8 kJ/mol)

CC(O)=CCO + N -> NCC(O)=CCO + [H][H]: ΔH 83.4 kJ/mol
  broken: C-H in CC(O)=CCO 375.1, N-H in N 448.6
  formed: C-N in NCC(O)=CCO 304.9, H-H in [H][H] 435.4

CC(O)=CF + O -> OC(O)=CF + C: ΔH 34.2 kJ/mol
  broken: C-C in CC(O)=CF 448.1, O-H in O 496.4
  formed: C-O in OC(O)=CF 472.3, C-H in C 438.0